**Calculated enthalpies of isomers (gas phase, 298.15 K, ±0.2 kcal/mol)**

**C4H6F2N2O2**

| isomer | relative enthalpy (kcal/mol) |
| --- | --- |
| N/C=N/OC(=O)CC(F)F | 3.6 |
| N/C=N\OC(=O)CC(F)F | 0.0 |

**C7H12N4O2**

| isomer | relative enthalpy (kcal/mol) |
| --- | --- |
| O/N=C/C#CN1CNC[C@H](NO)C1 | 1.2 |
| O/N=C\C#CN1CNC[C@H](NO)C1 | 0.0 |

**C10H9N**

| isomer | relative enthalpy (kcal/mol) |
| --- | --- |
| N#CC/C=C\c1ccccc1 | 1.9 |
| N#CC/C=C/c1ccccc1 | 0.0 |